# Calculated conformers (isolated molecules, atoms numbered as in the SMILES, hydrogens last, ±0.1 kcal/mol)

## COC/C(C)=C/c1ccc([N+](=O)[O-])cc1

| conformer | shape | ΔE (kcal/mol) |
| --- | --- | --- |
| 1 | C1-O2-C3-C4 69°; O2-C3-C4-C5 53°; C4-C6-C7-C8 -40°; C9-C10-N11-O12 0° | 0.00 |
| 2 | C1-O2-C3-C4 -176°; O2-C3-C4-C5 58°; C4-C6-C7-C8 41°; C9-C10-N11-O12 1° | 0.31 |
| 3 | C1-O2-C3-C4 83°; O2-C3-C4-C5 -172°; C4-C6-C7-C8 -40°; C9-C10-N11-O12 -179° | 0.78 |
| 4 | C1-O2-C3-C4 180°; O2-C3-C4-C5 -180°; C4-C6-C7-C8 -93°; C9-C10-N11-O12 0° | 1.58 |

## Cc1c(Cl)oc(NO)c1N(OCO)C(=O)C(F)F

| conformer | shape | ΔE (kcal/mol) |
| --- | --- | --- |
| 1 | O5-C6-N7-O8 -157°; C6-N7-O8-H23 -99°; C6-C9-N10-O11 -119°; C9-N10-O11-C12 69°; N10-O11-C12-O13 60°; hydrogen bond O8-H···O15 2.08 Å; hydrogen bond O13-H···O8 1.96 Å | 0.00 |
| 2 | O5-C6-N7-O8 -84°; C6-N7-O8-H23 121°; C6-C9-N10-O11 -19°; C9-N10-O11-C12 -84°; N10-O11-C12-O13 156°; hydrogen bond O13-H···O8 1.94 Å | 1.24 |
| 3 | O5-C6-N7-O8 78°; C6-N7-O8-H23 -121°; C6-C9-N10-O11 91°; C9-N10-O11-C12 -121°; N10-O11-C12-O13 56°; hydrogen bond O13-H···O8 2.23 Å | 1.27 |
| 4 | O5-C6-N7-O8 12°; C6-N7-O8-H23 120°; C6-C9-N10-O11 107°; C9-N10-O11-C12 -62°; N10-O11-C12-O13 -55°; hydrogen bond N7-H···O15 2.24 Å | 2.56 |
| 5 | O5-C6-N7-O8 -91°; C6-N7-O8-H23 -126°; C6-C9-N10-O11 -34°; C9-N10-O11-C12 -86°; N10-O11-C12-O13 64°; hydrogen bond O13-H···O8 2.13 Å | 3.09 |

## CCC(C)(CC)N(N)c1nnn[nH]1

| conformer | shape | ΔE (kcal/mol) |
| --- | --- | --- |
| 1 | C1-C2-C3-C4 -63°; C2-C3-C5-C6 -170°; C2-C3-N7-N8 -149°; C3-N7-N8-H27 72°; C3-N7-C9-N10 -18° | 0.00 |
| 2 | C1-C2-C3-C4 59°; C2-C3-C5-C6 -63°; C2-C3-N7-N8 -46°; C3-N7-N8-H27 73°; C3-N7-C9-N10 -20° | 0.74 |
| 3 | C1-C2-C3-C4 -70°; C2-C3-C5-C6 166°; C2-C3-N7-N8 146°; C3-N7-N8-H27 46°; C3-N7-C9-N10 18° | 1.02 |
| 4 | C1-C2-C3-C4 -62°; C2-C3-C5-C6 -67°; C2-C3-N7-N8 -171°; C3-N7-N8-H27 75°; C3-N7-C9-N10 -27° | 1.16 |
| 5 | C1-C2-C3-C4 -180°; C2-C3-C5-C6 -85°; C2-C3-N7-N8 -42°; C3-N7-N8-H27 73°; C3-N7-C9-N10 -20° | 2.07 |

## CCO[C@H]1CCCN[C@H]1N(C(=O)N[C@@H]1CCCOC1)[Si](C)(C)C

| conformer | shape | ΔE (kcal/mol) |
| --- | --- | --- |
| 1 | C1-C2-O3-C4 -85°; C2-O3-C4-C5 156°; N8-C9-N10-C11 71°; C9-N10-C11-O12 -24°; N10-C11-N13-C14 179°; hydrogen bond N8-H···O12 2.16 Å | 0.00 |
| 2 | C1-C2-O3-C4 -173°; C2-O3-C4-C5 88°; N8-C9-N10-C11 -151°; C9-N10-C11-O12 -178°; N10-C11-N13-C14 171° | 2.42 |
| 3 | C1-C2-O3-C4 -81°; C2-O3-C4-C5 137°; N8-C9-N10-C11 -140°; C9-N10-C11-O12 -17°; N10-C11-N13-C14 -179° | 2.89 |
| 4 | C1-C2-O3-C4 -78°; C2-O3-C4-C5 129°; N8-C9-N10-C11 -146°; C9-N10-C11-O12 -18°; N10-C11-N13-C14 172° | 3.02 |
| 5 | C1-C2-O3-C4 -170°; C2-O3-C4-C5 -61°; N8-C9-N10-C11 180°; C9-N10-C11-O12 22°; N10-C11-N13-C14 -176° | 3.81 |

## CCO[C@H]1CCCN[C@@H]1N(C(=O)N[C@H]1CCCOC1)[Si](C)(C)C

| conformer | shape | ΔE (kcal/mol) |
| --- | --- | --- |
| 1 | C1-C2-O3-C4 -70°; C2-O3-C4-C5 106°; N8-C9-N10-C11 -63°; C9-N10-C11-O12 -163°; N10-C11-N13-C14 -180°; hydrogen bond N13-H···N8 1.99 Å | 0.00 |
| 2 | C1-C2-O3-C4 -73°; C2-O3-C4-C5 134°; N8-C9-N10-C11 -60°; C9-N10-C11-O12 -162°; N10-C11-N13-C14 175°; hydrogen bond N13-H···N8 1.95 Å | 1.42 |
| 3 | C1-C2-O3-C4 168°; C2-O3-C4-C5 71°; N8-C9-N10-C11 132°; C9-N10-C11-O12 148°; N10-C11-N13-C14 -48°; O3 on C4 equatorial; N10 on C9 equatorial; N13 on C14 equatorial | 2.21 |
| 4 | C1-C2-O3-C4 176°; C2-O3-C4-C5 150°; N8-C9-N10-C11 131°; C9-N10-C11-O12 23°; N10-C11-N13-C14 -178°; O3 on C4 equatorial; N10 on C9 equatorial; N13 on C14 equatorial | 3.32 |
| 5 | C1-C2-O3-C4 81°; C2-O3-C4-C5 93°; N8-C9-N10-C11 -68°; C9-N10-C11-O12 12°; N10-C11-N13-C14 -179°; hydrogen bond N8-H···O12 2.17 Å | 3.58 |

## CSCNC(=O)c1cccc(C#N)c1

| conformer | shape | ΔE (kcal/mol) |
| --- | --- | --- |
| 1 | C1-S2-C3-N4 -66°; S2-C3-N4-C5 103°; C3-N4-C5-O6 6°; N4-C5-C7-C8 159° | 0.00 |
| 2 | C1-S2-C3-N4 -67°; S2-C3-N4-C5 107°; C3-N4-C5-O6 8°; N4-C5-C7-C8 -154° | 0.21 |
| 3 | C1-S2-C3-N4 65°; S2-C3-N4-C5 -103°; C3-N4-C5-O6 -7°; N4-C5-C7-C8 21° | 0.25 |
| 4 | C1-S2-C3-N4 67°; S2-C3-N4-C5 -107°; C3-N4-C5-O6 -7°; N4-C5-C7-C8 -26° | 0.47 |
| 5 | C1-S2-C3-N4 66°; S2-C3-N4-C5 -106°; C3-N4-C5-O6 -9°; N4-C5-C7-C8 -27° | 0.48 |